Calculated conformers (isolated molecules, atoms numbered as in the SMILES, hydrogens last, machine-learned potential, ±0.1 kcal/mol)

C[C@@H](C=O)/C=C/S:

conformer: shape | energy above the lowest (kcal/mol)
- 1: C1-C2-C3-O4 5°; C1-C2-C5-C6 128°; C5-C6-S7-H15 -2° | 0.00
- 2: C1-C2-C3-O4 5°; C1-C2-C5-C6 133°; C5-C6-S7-H15 151° | 0.18
- 3: C1-C2-C3-O4 -128°; C1-C2-C5-C6 -7°; C5-C6-S7-H15 3° | 0.68
- 4: C1-C2-C3-O4 -125°; C1-C2-C5-C6 -12°; C5-C6-S7-H15 -155° | 0.96
- 5: C1-C2-C3-O4 116°; C1-C2-C5-C6 111°; C5-C6-S7-H15 -1° | 0.97

Cc1ccc(CC(=O)OC[SiH3])cc1:

- 1: C4-C5-C6-C7 -82°; C5-C6-C7-O8 85°; C6-C7-O9-C10 174°; C7-O9-C10-Si11 47° | 0.00
- 2: C4-C5-C6-C7 -85°; C5-C6-C7-O8 94°; C6-C7-O9-C10 171°; C7-O9-C10-Si11 -86° | 0.31
- 3: C4-C5-C6-C7 -79°; C5-C6-C7-O8 98°; C6-C7-O9-C10 171°; C7-O9-C10-Si11 -85° | 0.34
- 4: C4-C5-C6-C7 74°; C5-C6-C7-O8 -97°; C6-C7-O9-C10 -176°; C7-O9-C10-Si11 174° | 0.36
- 5: C4-C5-C6-C7 98°; C5-C6-C7-O8 95°; C6-C7-O9-C10 176°; C7-O9-C10-Si11 88° | 0.79

O=C(Oc1ccccc1)c1ccnnc1:

- 1: O1-C2-O3-C4 0°; C2-O3-C4-C5 -104°; O1-C2-C10-C11 1° | 0.00
- 2: O1-C2-O3-C4 -1°; C2-O3-C4-C5 -65°; O1-C2-C10-C11 179° | 0.12
- 3: O1-C2-O3-C4 -2°; C2-O3-C4-C5 -173°; O1-C2-C10-C11 -2° | 1.08
- 4: O1-C2-O3-C4 149°; C2-O3-C4-C5 -46°; O1-C2-C10-C11 -30° | 6.18

C=C(CO/C=C/C(C)C)[S@@](C)=O:

- 1: C1-C2-C3-O4 130°; C2-C3-O4-C5 180°; C3-O4-C5-C6 2°; C5-C6-C7-C8 122°; C1-C2-S10-C11 -104° | 0.00
- 2: C1-C2-C3-O4 133°; C2-C3-O4-C5 -77°; C3-O4-C5-C6 3°; C5-C6-C7-C8 -119°; C1-C2-S10-C11 -110° | 0.31
- 3: C1-C2-C3-O4 123°; C2-C3-O4-C5 179°; C3-O4-C5-C6 1°; C5-C6-C7-C8 123°; C1-C2-S10-C11 -106° | 0.52
- 4: C1-C2-C3-O4 -140°; C2-C3-O4-C5 -176°; C3-O4-C5-C6 -1°; C5-C6-C7-C8 -116°; C1-C2-S10-C11 -122° | 0.53
- 5: C1-C2-C3-O4 -101°; C2-C3-O4-C5 -178°; C3-O4-C5-C6 1°; C5-C6-C7-C8 120°; C1-C2-S10-C11 110° | 0.88